**Conformers (computed, gas phase, atoms numbered as in the SMILES, hydrogens last, ±0.004 eV)**

C=CCCC(=O)N(C)CP(C)C:

| conformer | shape | ΔE (eV) |
| --- | --- | --- |
| 1 | C1-C2-C3-C4 -114°; C2-C3-C4-C5 -70°; C3-C4-C5-O6 -7°; C4-C5-N7-C8 4°; C5-N7-C9-P10 104° | 0.000 |
| 2 | C1-C2-C3-C4 -118°; C2-C3-C4-C5 -178°; C3-C4-C5-O6 -3°; C4-C5-N7-C8 -3°; C5-N7-C9-P10 -106° | 0.012 |
| 3 | C1-C2-C3-C4 116°; C2-C3-C4-C5 70°; C3-C4-C5-O6 6°; C4-C5-N7-C8 9°; C5-N7-C9-P10 98° | 0.023 |
| 4 | C1-C2-C3-C4 106°; C2-C3-C4-C5 -75°; C3-C4-C5-O6 -19°; C4-C5-N7-C8 4°; C5-N7-C9-P10 102° | 0.028 |
| 5 | C1-C2-C3-C4 -117°; C2-C3-C4-C5 179°; C3-C4-C5-O6 -90°; C4-C5-N7-C8 4°; C5-N7-C9-P10 106° | 0.046 |

C=CCCC(=O)N(C)CS:

| conformer | shape | ΔE (eV) |
| --- | --- | --- |
| 1 | C1-C2-C3-C4 115°; C2-C3-C4-C5 71°; C3-C4-C5-O6 1°; C4-C5-N7-C8 17°; C5-N7-C9-S10 -79° | 0.000 |
| 2 | C1-C2-C3-C4 -117°; C2-C3-C4-C5 -178°; C3-C4-C5-O6 -4°; C4-C5-N7-C8 17°; C5-N7-C9-S10 -78° | 0.004 |
| 3 | C1-C2-C3-C4 -1°; C2-C3-C4-C5 179°; C3-C4-C5-O6 -5°; C4-C5-N7-C8 18°; C5-N7-C9-S10 -78° | 0.008 |
| 4 | C1-C2-C3-C4 -107°; C2-C3-C4-C5 75°; C3-C4-C5-O6 20°; C4-C5-N7-C8 -21°; C5-N7-C9-S10 79° | 0.021 |
| 5 | C1-C2-C3-C4 -119°; C2-C3-C4-C5 -179°; C3-C4-C5-O6 90°; C4-C5-N7-C8 17°; C5-N7-C9-S10 -79° | 0.022 |

C=CCCC(=O)N(C)CS(C)(=O)=O:

| conformer | shape | ΔE (eV) |
| --- | --- | --- |
| 1 | C1-C2-C3-C4 2°; C2-C3-C4-C5 71°; C3-C4-C5-O6 32°; C4-C5-N7-C8 4°; C5-N7-C9-S10 -91° | 0.000 |
| 2 | C1-C2-C3-C4 118°; C2-C3-C4-C5 -57°; C3-C4-C5-O6 104°; C4-C5-N7-C8 1°; C5-N7-C9-S10 -91° | 0.001 |
| 3 | C1-C2-C3-C4 -115°; C2-C3-C4-C5 -71°; C3-C4-C5-O6 -6°; C4-C5-N7-C8 7°; C5-N7-C9-S10 -93° | 0.020 |
| 4 | C1-C2-C3-C4 -116°; C2-C3-C4-C5 -176°; C3-C4-C5-O6 3°; C4-C5-N7-C8 5°; C5-N7-C9-S10 -94° | 0.028 |
| 5 | C1-C2-C3-C4 1°; C2-C3-C4-C5 -180°; C3-C4-C5-O6 92°; C4-C5-N7-C8 -1°; C5-N7-C9-S10 -97° | 0.047 |

C=CCCC(=O)N(C)CSC:

| conformer | shape | ΔE (eV) |
| --- | --- | --- |
| 1 | C1-C2-C3-C4 115°; C2-C3-C4-C5 71°; C3-C4-C5-O6 4°; C4-C5-N7-C8 0°; C5-N7-C9-S10 -107° | 0.000 |
| 2 | C1-C2-C3-C4 -106°; C2-C3-C4-C5 74°; C3-C4-C5-O6 22°; C4-C5-N7-C8 5°; C5-N7-C9-S10 -103° | 0.011 |
| 3 | C1-C2-C3-C4 -117°; C2-C3-C4-C5 -177°; C3-C4-C5-O6 4°; C4-C5-N7-C8 8°; C5-N7-C9-S10 -103° | 0.012 |
| 4 | C1-C2-C3-C4 -108°; C2-C3-C4-C5 75°; C3-C4-C5-O6 20°; C4-C5-N7-C8 -4°; C5-N7-C9-S10 107° | 0.029 |
| 5 | C1-C2-C3-C4 -114°; C2-C3-C4-C5 -68°; C3-C4-C5-O6 -15°; C4-C5-N7-C8 179°; C5-N7-C9-S10 -112° | 0.034 |

C=CCCC(=O)N(C)C[Si](C)(C)C:

| conformer | shape | ΔE (eV) |
| --- | --- | --- |
| 1 | C1-C2-C3-C4 -116°; C2-C3-C4-C5 -70°; C3-C4-C5-O6 -8°; C4-C5-N7-C8 -5°; C5-N7-C9-Si10 -93° | 0.000 |
| 2 | C1-C2-C3-C4 118°; C2-C3-C4-C5 178°; C3-C4-C5-O6 1°; C4-C5-N7-C8 7°; C5-N7-C9-Si10 94° | 0.013 |
| 3 | C1-C2-C3-C4 117°; C2-C3-C4-C5 178°; C3-C4-C5-O6 3°; C4-C5-N7-C8 6°; C5-N7-C9-Si10 -90° | 0.027 |
| 4 | C1-C2-C3-C4 -115°; C2-C3-C4-C5 -70°; C3-C4-C5-O6 -8°; C4-C5-N7-C8 -178°; C5-N7-C9-Si10 -94° | 0.031 |
| 5 | C1-C2-C3-C4 -117°; C2-C3-C4-C5 -174°; C3-C4-C5-O6 94°; C4-C5-N7-C8 -7°; C5-N7-C9-Si10 -91° | 0.031 |

C=CCCC(=O)N(C)Cc1ccc(C)cc1:

| conformer | shape | ΔE (eV) |
| --- | --- | --- |
| 1 | C1-C2-C3-C4 116°; C2-C3-C4-C5 69°; C3-C4-C5-O6 8°; C4-C5-N7-C8 -13°; C5-N7-C9-C10 95° | 0.000 |
| 2 | C1-C2-C3-C4 -115°; C2-C3-C4-C5 -69°; C3-C4-C5-O6 -12°; C4-C5-N7-C8 5°; C5-N7-C9-C10 -101° | 0.002 |
| 3 | C1-C2-C3-C4 -117°; C2-C3-C4-C5 -177°; C3-C4-C5-O6 5°; C4-C5-N7-C8 -9°; C5-N7-C9-C10 97° | 0.014 |
| 4 | C1-C2-C3-C4 -118°; C2-C3-C4-C5 -177°; C3-C4-C5-O6 -2°; C4-C5-N7-C8 8°; C5-N7-C9-C10 -99° | 0.016 |
| 5 | C1-C2-C3-C4 1°; C2-C3-C4-C5 -180°; C3-C4-C5-O6 0°; C4-C5-N7-C8 13°; C5-N7-C9-C10 -94° | 0.018 |